Bond strengths, computed (gas phase, 298.15 K, from a machine-learned potential, ±2 kJ/mol):

**COc1cccc(C=CCC(=O)O)c1**

bond: radicals formed | bond dissociation enthalpy (kJ/mol)
- C-O: [CH3] (methyl radical) + [O]c1cccc(C=CCC(=O)O)c1 | 272.8
- C-C: [CH2]C=Cc1cccc(OC)c1 + O=[C]O | 306.9
- C-H: COc1cccc(C=C[CH]C(=O)O)c1 + [H] (hydrogen atom) | 320.7
- C-C: [CH]=Cc1cccc(OC)c1 + [CH2]C(=O)O | 405.2
- C-H: [CH2]Oc1cccc(C=CCC(=O)O)c1 + [H] (hydrogen atom) | 408.9
- C-O: C[O] (methoxy radical) + O=C(O)CC=Cc1c[c]ccc1 | 427.0
- C-H: COc1cccc([C]=CCC(=O)O)c1 + [H] (hydrogen atom) | 437.0
- C-O: COc1cccc(C=CC[C]=O)c1 + [OH] (hydroxyl radical) | 456.6
- O-H: COc1cccc(C=CCC([O])=O)c1 + [H] (hydrogen atom) | 459.0
- C-H: COc1cccc(C=[C]CC(=O)O)c1 + [H] (hydrogen atom) | 459.1
- C-H: COc1[c]c(C=CCC(=O)O)ccc1 + [H] (hydrogen atom) | 469.8
- C-H: COc1c[c]cc(C=CCC(=O)O)c1 + [H] (hydrogen atom) | 473.0
- C-H: COc1[c]ccc(C=CCC(=O)O)c1 + [H] (hydrogen atom) | 473.8
- C-H: COc1cc[c]c(C=CCC(=O)O)c1 + [H] (hydrogen atom) | 475.1
- C-C: COc1c[c]ccc1 + [CH]=CCC(=O)O | 489.0

**NCc1cnc([N+](=O)[O-])nc1**

- C-N: NCc1cn[c]nc1 + O=[N+][O-] | 270.7
- C-N: [NH2] (amino radical) + [CH2]c1cnc([N+](=O)[O-])nc1 | 310.0
- C-H: N[CH]c1cnc([N+](=O)[O-])nc1 + [H] (hydrogen atom) | 329.3
- C-C: [CH2]N + O=[N+]([O-])c1nc[c]cn1 | 417.1
- N-H: [NH]Cc1cnc([N+](=O)[O-])nc1 + [H] (hydrogen atom) | 421.3
- C-H: NCc1[c]nc([N+](=O)[O-])nc1 + [H] (hydrogen atom) | 452.1

**COC1CCC(=O)C(C(=O)O)C1**

- C-C: COC1C[CH]C(=O)CC1 + O=[C]O | 350.5
- C-O: [CH3] (methyl radical) + [O]C1CCC(=O)C(C(=O)O)C1 | 360.1
- C-H: COC1CCC(=O)[C](C(=O)O)C1 + [H] (hydrogen atom) | 362.8
- C-O: C[O] (methoxy radical) + O=C(O)C1C[CH]CCC1=O | 368.3
- C-H: COC1C[CH]C(=O)C(C(=O)O)C1 + [H] (hydrogen atom) | 380.0
- C-H: CO[C]1CCC(=O)C(C(=O)O)C1 + [H] (hydrogen atom) | 403.0
- C-H: [CH2]OC1CCC(=O)C(C(=O)O)C1 + [H] (hydrogen atom) | 410.5
- C-H: COC1[CH]C(C(=O)O)C(=O)CC1 + [H] (hydrogen atom) | 418.1
- C-H: COC1[CH]CC(=O)C(C(=O)O)C1 + [H] (hydrogen atom) | 422.9
- C-O: COC1CCC(=O)C([C]=O)C1 + [OH] (hydroxyl radical) | 462.8
- O-H: COC1CCC(=O)C(C([O])=O)C1 + [H] (hydrogen atom) | 466.6

**CSC(C)(C)CC(N)=O**

- C-S: C[S] + C[C](C)CC(N)=O | 297.2
- C-S: [CH3] (methyl radical) + CC(C)([S])CC(N)=O | 309.6
- C-C: CS[C](C)C + [CH2]C(N)=O | 332.9
- C-C: CS[C](C)CC(N)=O + [CH3] (methyl radical) | 340.7
- C-C: [CH2]C(C)(C)SC + N[C]=O | 362.0
- C-H: [CH2]SC(C)(C)CC(N)=O + [H] (hydrogen atom) | 391.6
- C-H: CSC(C)(C)[CH]C(N)=O + [H] (hydrogen atom) | 395.6
- C-N: CSC(C)(C)C[C]=O + [NH2] (amino radical) | 415.9
- C-H: [CH2]C(C)(CC(N)=O)SC + [H] (hydrogen atom) | 422.2
- N-H: CSC(C)(C)CC([NH])=O + [H] (hydrogen atom) | 458.0

**CC(=O)Oc1cccc(C(C)C)c1**

- C-O: C[C]=O (acetyl radical) + CC(C)c1cccc([O])c1 | 317.7
- C-C: C[CH]c1cccc(OC(C)=O)c1 + [CH3] (methyl radical) | 321.1
- C-H: C[C](C)c1cccc(OC(C)=O)c1 + [H] (hydrogen atom) | 363.7
- C-C: [CH3] (methyl radical) + CC(C)c1cccc(O[C]=O)c1 | 388.3
- C-H: [CH2]C(=O)Oc1cccc(C(C)C)c1 + [H] (hydrogen atom) | 412.0
- C-O: CC([O])=O + CC(C)c1c[c]ccc1 | 418.3
- C-C: CC(=O)Oc1c[c]ccc1 + C[CH]C (isopropyl radical) | 423.5
- C-H: [CH2]C(C)c1cccc(OC(C)=O)c1 + [H] (hydrogen atom) | 424.8
- C-H: CC(=O)Oc1[c]c(C(C)C)ccc1 + [H] (hydrogen atom) | 471.8
- C-H: CC(=O)Oc1c[c]cc(C(C)C)c1 + [H] (hydrogen atom) | 471.9
- C-H: CC(=O)Oc1cc[c]c(C(C)C)c1 + [H] (hydrogen atom) | 471.9
- C-H: CC(=O)Oc1[c]ccc(C(C)C)c1 + [H] (hydrogen atom) | 477.7

**Clc1ccc(-c2cnc[nH]2)cc1**

- N-H: Clc1ccc(C2=CN=C[N]2)cc1 + [H] (hydrogen atom) | 373.6
- C-Cl: [Cl] (chlorine atom) + [c]1ccc(-c2cnc[nH]2)cc1 | 406.3
- C-H: Clc1c[c]c(-c2cnc[nH]2)cc1 + [H] (hydrogen atom) | 467.8
- C-H: Clc1[c]cc(-c2cnc[nH]2)cc1 + [H] (hydrogen atom) | 479.1
- C-H: Clc1ccc(-c2cn[c][nH]2)cc1 + [H] (hydrogen atom) | 488.7
- C-H: Clc1ccc(-c2[c]nc[nH]2)cc1 + [H] (hydrogen atom) | 489.8
- C-C: Clc1cc[c]cc1 + [c]1cnc[nH]1 | 530.4